Computed conformers (gas phase, atoms numbered as in the SMILES, hydrogens last, from a machine-learned potential, ±0.1 kcal/mol)

NC(=O)c1cccc(CN[C@H]2CCN[C@H](F)[C@]2(N)C(N)=O)c1:

| conformer | shape | ΔE (kcal/mol) |
| --- | --- | --- |
| 1 | H23-N1-C2-O3 10°; N1-C2-C4-C5 164°; C7-C8-C9-N10 139°; C8-C9-N10-C11 -64°; C9-N10-C11-C12 171°; hydrogen bond N18-H···O21 2.05 Å | 0.00 |
| 2 | H23-N1-C2-O3 7°; N1-C2-C4-C5 -27°; C7-C8-C9-N10 -142°; C8-C9-N10-C11 53°; C9-N10-C11-C12 60°; hydrogen bond N18-H···O21 2.16 Å | 1.68 |
| 3 | H23-N1-C2-O3 -161°; N1-C2-C4-C5 21°; C7-C8-C9-N10 134°; C8-C9-N10-C11 -53°; C9-N10-C11-C12 165°; hydrogen bond N18-H···N10 2.11 Å; hydrogen bond N18-H···O21 2.18 Å; hydrogen bond N20-H···N14 2.14 Å | 2.21 |
| 4 | H23-N1-C2-O3 -158°; N1-C2-C4-C5 -158°; C7-C8-C9-N10 53°; C8-C9-N10-C11 178°; C9-N10-C11-C12 79°; hydrogen bond N18-H···O21 2.08 Å | 2.81 |
| 5 | H23-N1-C2-O3 9°; N1-C2-C4-C5 -17°; C7-C8-C9-N10 -75°; C8-C9-N10-C11 -60°; C9-N10-C11-C12 107°; N10 on C11 axial; F16 on C15 equatorial; N18 on C17 equatorial; C19 on C17 axial | 2.89 |

NC(=O)c1cccc(CN[C@H]2CCN[C@@H](F)[C@]2(N)C(N)=O)c1:

| conformer | shape | ΔE (kcal/mol) |
| --- | --- | --- |
| 1 | H23-N1-C2-O3 -159°; N1-C2-C4-C5 21°; C7-C8-C9-N10 90°; C8-C9-N10-C11 170°; C9-N10-C11-C12 64°; N10 on C11 equatorial; F16 on C15 equatorial; N18 on C17 axial; C19 on C17 equatorial | 0.00 |
| 2 | H23-N1-C2-O3 -10°; N1-C2-C4-C5 20°; C7-C8-C9-N10 85°; C8-C9-N10-C11 174°; C9-N10-C11-C12 68° | 0.70 |
| 3 | H23-N1-C2-O3 -10°; N1-C2-C4-C5 22°; C7-C8-C9-N10 125°; C8-C9-N10-C11 176°; C9-N10-C11-C12 64° | 1.00 |
| 4 | H23-N1-C2-O3 -159°; N1-C2-C4-C5 -162°; C7-C8-C9-N10 149°; C8-C9-N10-C11 -54°; C9-N10-C11-C12 156°; N10 on C11 equatorial; F16 on C15 equatorial; N18 on C17 axial; C19 on C17 equatorial | 1.37 |
| 5 | H23-N1-C2-O3 9°; N1-C2-C4-C5 -20°; C7-C8-C9-N10 -38°; C8-C9-N10-C11 -90°; C9-N10-C11-C12 70°; hydrogen bond N20-H···N14 2.20 Å | 1.51 |

NC(=O)c1cccc(CN[C@H]2CCN[C@@H](F)[C@@]2(N)C(N)=O)c1:

| conformer | shape | ΔE (kcal/mol) |
| --- | --- | --- |
| 1 | H23-N1-C2-O3 -9°; N1-C2-C4-C5 161°; C7-C8-C9-N10 -147°; C8-C9-N10-C11 84°; C9-N10-C11-C12 85°; N10 on C11 axial; F16 on C15 axial; N18 on C17 axial; C19 on C17 equatorial; hydrogen bond N1-H···O21 2.11 Å | 0.00 |
| 2 | H23-N1-C2-O3 8°; N1-C2-C4-C5 157°; C7-C8-C9-N10 -140°; C8-C9-N10-C11 55°; C9-N10-C11-C12 81°; N10 on C11 axial; F16 on C15 axial; N18 on C17 axial; C19 on C17 equatorial; hydrogen bond N1-H···O21 1.98 Å; hydrogen bond N18-H···O21 2.17 Å | 0.10 |
| 3 | H23-N1-C2-O3 10°; N1-C2-C4-C5 164°; C7-C8-C9-N10 126°; C8-C9-N10-C11 176°; C9-N10-C11-C12 69°; N10 on C11 equatorial; F16 on C15 equatorial; N18 on C17 equatorial; C19 on C17 axial; hydrogen bond N10-H···O21 2.12 Å | 3.50 |
| 4 | H23-N1-C2-O3 -9°; N1-C2-C4-C5 23°; C7-C8-C9-N10 67°; C8-C9-N10-C11 69°; C9-N10-C11-C12 62°; N10 on C11 axial; F16 on C15 axial; N18 on C17 axial; C19 on C17 equatorial | 4.29 |
| 5 | H23-N1-C2-O3 164°; N1-C2-C4-C5 149°; C7-C8-C9-N10 -148°; C8-C9-N10-C11 104°; C9-N10-C11-C12 166°; hydrogen bond N1-H···O21 2.11 Å | 7.09 |

NC(=O)c1cccc(Cc2cccc3n[nH]nc23)c1:

| conformer | shape | ΔE (kcal/mol) |
| --- | --- | --- |
| 1 | H20-N1-C2-O3 -162°; N1-C2-C4-C5 -165°; C7-C8-C9-C10 -89°; C8-C9-C10-C11 100° | 0.00 |
| 2 | H20-N1-C2-O3 -10°; N1-C2-C4-C5 20°; C7-C8-C9-C10 -101°; C8-C9-C10-C11 -102° | 0.04 |
| 3 | H20-N1-C2-O3 159°; N1-C2-C4-C5 160°; C7-C8-C9-C10 -126°; C8-C9-C10-C11 -106° | 0.12 |
| 4 | H20-N1-C2-O3 -10°; N1-C2-C4-C5 -163°; C7-C8-C9-C10 -72°; C8-C9-C10-C11 107° | 0.18 |
| 5 | H20-N1-C2-O3 -160°; N1-C2-C4-C5 -162°; C7-C8-C9-C10 -88°; C8-C9-C10-C11 -3° | 0.29 |

NC(=O)c1cccc(N(N)CCOC(F)(F)F)n1:

| conformer | shape | ΔE (kcal/mol) |
| --- | --- | --- |
| 1 | H19-N1-C2-O3 175°; N1-C2-C4-C5 -179°; C7-C8-N9-N10 15°; C8-N9-N10-H24 -134°; C8-N9-C11-C12 -69°; hydrogen bond N10-H···O13 2.28 Å | 0.00 |
| 2 | H19-N1-C2-O3 180°; N1-C2-C4-C5 -179°; C7-C8-N9-N10 -169°; C8-N9-N10-H24 -74°; C8-N9-C11-C12 -86° | 1.52 |
| 3 | H19-N1-C2-O3 -4°; N1-C2-C4-C5 -175°; C7-C8-N9-N10 13°; C8-N9-N10-H24 -71°; C8-N9-C11-C12 -96° | 1.61 |
| 4 | H19-N1-C2-O3 -6°; N1-C2-C4-C5 -177°; C7-C8-N9-N10 17°; C8-N9-N10-H24 -75°; C8-N9-C11-C12 -94° | 1.70 |
| 5 | H19-N1-C2-O3 -180°; N1-C2-C4-C5 180°; C7-C8-N9-N10 2°; C8-N9-N10-H24 60°; C8-N9-C11-C12 -85° | 2.18 |

NC(=O)c1cccc(/N=N/[C@]2(C=O)CCC[C@@H]3COC[C@@H]32)c1:

| conformer | shape | ΔE (kcal/mol) |
| --- | --- | --- |
| 1 | H23-N1-C2-O3 8°; N1-C2-C4-C5 163°; C7-C8-N9-N10 7°; N9-N10-C11-C12 -22°; N10-C11-C12-O13 127°; N10 on C11 equatorial; C12 on C11 axial; C18 on C17 equatorial; C20 on C21 axial | 0.00 |
| 2 | H23-N1-C2-O3 -163°; N1-C2-C4-C5 -166°; C7-C8-N9-N10 177°; N9-N10-C11-C12 24°; N10-C11-C12-O13 -126°; N10 on C11 equatorial; C12 on C11 axial; C18 on C17 equatorial; C20 on C21 axial | 0.61 |
| 3 | H23-N1-C2-O3 -160°; N1-C2-C4-C5 19°; C7-C8-N9-N10 168°; N9-N10-C11-C12 -27°; N10-C11-C12-O13 130°; N10 on C11 equatorial; C12 on C11 axial; C18 on C17 equatorial; C20 on C21 axial | 0.70 |
| 4 | H23-N1-C2-O3 -9°; N1-C2-C4-C5 21°; C7-C8-N9-N10 5°; N9-N10-C11-C12 72°; N10-C11-C12-O13 124°; N10 on C11 equatorial; C12 on C11 axial; C18 on C17 equatorial; C20 on C21 axial | 0.88 |
| 5 | H23-N1-C2-O3 9°; N1-C2-C4-C5 -22°; C7-C8-N9-N10 171°; N9-N10-C11-C12 132°; N10-C11-C12-O13 -126°; N10 on C11 equatorial; C12 on C11 axial; C18 on C17 equatorial; C20 on C21 axial | 1.68 |